Bond dissociation enthalpy by substituent (computed, isolated molecules, 298.15 K, ±0.6 kcal/mol)

substituent	molecule	product	bond dissociation enthalpy (kcal/mol)
aminomethyl	NCc1ccncc1C(F)(F)F	NCc1[c]cncc1C(F)(F)F + [H]	113.4
phenyl	FC(F)(F)c1cnccc1-c1ccccc1	FC(F)(F)c1cnc[c]c1-c1ccccc1 + [H]	114.2
trifluoromethyl	FC(F)(F)c1ccncc1C(F)(F)F	FC(F)(F)c1[c]cncc1C(F)(F)F + [H]	114.9
ethynyl	C#Cc1ccncc1C(F)(F)F	C#Cc1[c]cncc1C(F)(F)F + [H]	115.0
methoxycarbonyl	COC(=O)c1ccncc1C(F)(F)F	COC(=O)c1[c]cncc1C(F)(F)F + [H]	115.2